Computed heats of reaction (isolated molecules, 298.15 K, ±0.6 kcal/mol)

reaction: reaction enthalpy (kcal/mol), Gibbs energy of reaction (kcal/mol), log10 K
CC(=O)OCC(C)(C)S + chlorine (ClCl) → CC(C)(S)COC(=O)CCl + hydrogen chloride (Cl): -23.3, -22.0, 16.2
CC(=O)OCC(C)(C)S + methane (C) → CC(C)S + ethyl acetate (CCOC(C)=O): 5.1, 2.3, -1.7
CC(=O)OCC(C)(C)S + water (O) → acetic acid (CC(=O)O) + CC(C)(S)CO: 2.4, 1.3, -1.0
CC(=O)OCC(C)(C)S + methane (C) → ethane (CC) + CC(=O)OCC(C)S: 5.3, 4.0, -2.9
CC(=O)OCC(C)(C)S + chlorine (ClCl) → CC(=O)OC(Cl)C(C)(C)S + hydrogen chloride (Cl): -30.4, -29.4, 21.5
CC(C)(Br)CC#N + water (O) → CC(C)(Br)CC(N)=O: -17.3, -5.7, 4.2
CC(C)(Br)CC#N + ammonia (N) → CC(C)(N)CC#N + hydrogen bromide (Br): 2.8, 3.4, -2.5
CC(C)(Br)CC#N + hydrogen chloride (Cl) → CC(C)(Cl)CC#N + hydrogen bromide (Br): 1.4, 1.4, -1.0
CC(C)(Br)CC#N + methane (C) → CC(C)Br + CCC#N: 4.6, 2.1, -1.5
CC(C)(Br)CC#N + chlorine (ClCl) → CC(Br)(CCl)CC#N + hydrogen chloride (Cl): -26.7, -26.1, 19.1
CC(C)(Br)CC#N → CC(C)=CC#N + hydrogen bromide (Br): 14.0, 2.6, -1.9
CC(C)(Br)CC#N + chlorine (ClCl) → CC(C)(Br)C(Cl)C#N + hydrogen chloride (Cl): -22.5, -21.8, 16.0
CC(C)(Br)CC#N → C=C(C)CC#N + hydrogen bromide (Br): 18.8, 7.5, -5.5
CC(C)(Br)CC(=O)O + methane (C) → CC(C)Br + propionic acid (CCC(=O)O): 3.9, 0.8, -0.6
CC(C)(Br)CC(=O)O + methanol (CO) → COC(=O)CC(C)(C)Br + water (O): -5.0, -3.8, 2.8
CC(C)(Br)CC(=O)O + chlorine (ClCl) → CC(C)(Br)C(Cl)C(=O)O + hydrogen chloride (Cl): -24.4, -23.7, 17.4
CC(C)(Br)CC(=O)O + hydrogen chloride (Cl) → CC(C)(Cl)CC(=O)O + hydrogen bromide (Br): 1.4, 1.4, -1.0
CC(C)(Br)CC(=O)O + ammonia (N) → CC(C)(N)CC(=O)O + hydrogen bromide (Br): 2.0, 3.3, -2.4
CC(C)(Br)CC(=O)O + methylamine (CN) → CNC(=O)CC(C)(C)Br + water (O): -7.4, -6.6, 4.9
CC(C)(Br)CC(=O)O → CC(C)=CC(=O)O + hydrogen bromide (Br): 15.3, 3.5, -2.6
CC(C)(Br)CC(=O)O → C=C(C)CC(=O)O + hydrogen bromide (Br): 18.7, 7.3, -5.3
CC(C)(Br)CC(N)=O + methane (C) → CCC(C)(C)Br + formamide (NC=O): 8.1, 5.5, -4.1
CC(C)(Br)CC(N)=O + water (O) → CC(C)(Br)CC(=O)O + ammonia (N): 1.4, 1.3, -1.0
CC(C)(Br)CC(N)=O + ammonia (N) → CC(C)(N)CC(N)=O + hydrogen bromide (Br): 2.3, 3.1, -2.2
CC(C)(Br)CC(N)=O + hydrogen chloride (Cl) → CC(C)(Cl)CC(N)=O + hydrogen bromide (Br): 1.3, 1.2, -0.9
CC(C)(Br)CC(N)=O + methane (C) → CC(C)Br + CCC(N)=O: 5.2, 1.3, -1.0
CC(C)(Br)CC(N)=O + chlorine (ClCl) → CC(C)(Br)C(Cl)C(N)=O + hydrogen chloride (Cl): -26.5, -25.8, 18.9
CC(C)(Br)CC(N)=O → C=C(C)CC(N)=O + hydrogen bromide (Br): 18.3, 6.5, -4.7
CC(C)(Br)CC(N)=O → CC(C)=CC(N)=O + hydrogen bromide (Br): 16.6, 4.5, -3.3
CC(C)(Br)CC=O + hydrogen cyanide (C#N) → CC(C)(Br)CC(O)C#N: -12.7, -1.6, 1.2
CC(C)(Br)CC=O + methylamine (CN) → CN=CCC(C)(C)Br + water (O): -5.9, -4.9, 3.6
CC(C)(Br)CC=O → CC(C)=CC=O + hydrogen bromide (Br): 14.3, 2.5, -1.9
CC(C)(Br)CC=O → C=C(C)CC=O + hydrogen bromide (Br): 18.6, 6.6, -4.9
CC(C)(Br)CC=O + chlorine (ClCl) → CC(Br)(CCl)CC=O + hydrogen chloride (Cl): -27.2, -26.7, 19.5
CC(C)(Br)CC=O + chlorine (ClCl) → CC(C)(Br)C(Cl)C=O + hydrogen chloride (Cl): -26.6, -26.1, 19.1
CC(C)(Br)CC=O + hydrogen ([H][H]) → CC(C)(Br)CCO: -17.2, -8.5, 6.2
CC(C)(Br)CC=O + methanol (CO) → COC(O)CC(C)(C)Br: -11.6, 1.0, -0.7
CC(C)(Br)CCO → CC(C)(Br)CC=O + hydrogen ([H][H]): 17.2, 8.5, -6.2
CC(C)(Br)CCO + chlorine (ClCl) → CC(Br)(CCl)CCO + hydrogen chloride (Cl): -27.8, -27.2, 20.0
CC(C)(Br)CCO + ammonia (N) → CC(C)(N)CCO + hydrogen bromide (Br): 2.0, 3.0, -2.2
CC(C)(Br)CCO → CC(C)=CCO + hydrogen bromide (Br): 18.2, 6.1, -4.5
CC(C)(Br)CCO + hydrogen chloride (Cl) → CC(C)(Cl)CCO + hydrogen bromide (Br): 1.5, 1.5, -1.1
CC(C)(Br)CCO + chlorine (ClCl) → CC(C)(Br)CC(O)Cl + hydrogen chloride (Cl): -33.9, -33.3, 24.4
CC(C)(Br)CCO + methane (C) → ethane (CC) + CC(Br)CCO: 4.3, 2.7, -2.0
CC(C)(Br)CCO + methane (C) → CCC(C)(C)Br + methanol (CO): 5.0, 2.9, -2.1
CC(C)(Br)CO → C=C(C)CO + hydrogen bromide (Br): 21.4, 9.9, -7.2
CC(C)(Br)CO + chlorine (ClCl) → CC(Br)(CO)CCl + hydrogen chloride (Cl): -27.7, -27.1, 19.9
CC(C)(Br)CO + methane (C) → ethane (CC) + CC(Br)CO: 6.2, 4.9, -3.6
CC(C)(Br)CO → CC(C)=CO + hydrogen bromide (Br): 16.8, 5.0, -3.7
CC(C)(Br)CO + methane (C) → CC(C)Br + ethanol (CCO): 7.2, 4.5, -3.3
CC(C)(Br)CO + hydrogen chloride (Cl) → CC(C)(Cl)CO + hydrogen bromide (Br): 1.7, 1.6, -1.2
CC(C)(Br)CO → CC(C)(Br)C=O + hydrogen ([H][H]): 20.1, 10.9, -8.0
CC(C)(Br)CO + ammonia (N) → CC(C)(N)CO + hydrogen bromide (Br): 4.2, 4.9, -3.6
CC(C)(Br)C[N+](=O)[O-] + chlorine (ClCl) → CC(C)(Br)C(Cl)[N+](=O)[O-] + hydrogen chloride (Cl): -23.0, -22.2, 16.3
CC(C)(Br)C[N+](=O)[O-] + ammonia (N) → CC(C)(N)C[N+](=O)[O-] + hydrogen bromide (Br): 2.3, 2.9, -2.1
CC(C)(Br)C[N+](=O)[O-] → CC(C)=C[N+](=O)[O-] + hydrogen bromide (Br): 17.2, 5.7, -4.2
CC(C)(Br)C[N+](=O)[O-] + 3 hydrogen ([H][H]) → CC(C)(Br)CN + 2 water (O): -106.1, -102.7, 75.3
CC(C)(Br)C[N+](=O)[O-] → C=C(C)C[N+](=O)[O-] + hydrogen bromide (Br): 18.2, 6.6, -4.9
CC(C)(Br)C[N+](=O)[O-] + methane (C) → CC(C)Br + CC[N+](=O)[O-]: 3.1, 0.1, -0.1
CC(C)(Br)C[N+](=O)[O-] + chlorine (ClCl) → CC(Br)(CCl)C[N+](=O)[O-] + hydrogen chloride (Cl): -26.3, -25.6, 18.8
CC(C)(Br)C[N+](=O)[O-] + hydrogen chloride (Cl) → CC(C)(Cl)C[N+](=O)[O-] + hydrogen bromide (Br): 1.6, 1.6, -1.1
CC(C)(C#N)CC(=O)O + chlorine (ClCl) → CC(C#N)(CCl)CC(=O)O + hydrogen chloride (Cl): -27.1, -26.4, 19.4
CC(C)(C#N)CC(=O)O + methanol (CO) → COC(=O)CC(C)(C)C#N + water (O): -5.1, -3.9, 2.9
CC(C)(C#N)CC(=O)O + methane (C) → acetic acid (CC(=O)O) + CC(C)(C)C#N: 0.1, -2.0, 1.5
CC(C)(C#N)CC(=O)O + methylamine (CN) → CNC(=O)CC(C)(C)C#N + water (O): -8.3, -7.7, 5.6
CC(C)(C#N)CC(=O)O + chlorine (ClCl) → CC(C)(C#N)C(Cl)C(=O)O + hydrogen chloride (Cl): -23.3, -22.8, 16.7
CC(C)(C#N)CC(=O)O → CC(C)(C)C#N + carbon dioxide (O=C=O): -9.0, -19.1, 14.0
CC(C)(C#N)CC(=O)O + water (O) → CC(C)(CC(=O)O)C(N)=O: -18.3, -6.3, 4.6
CC(C)(C#N)CC1CC1 + hydrogen ([H][H]) → CC(C)CC(C)(C)C#N: -35.9, -27.6, 20.3
CC(C)(C#N)CC1CC1 + water (O) → CC(C)(CC1CC1)C(N)=O: -16.3, -4.8, 3.5
CC(C)(C#N)CC1CC1 + methane (C) → acetonitrile (CC#N) + CC(C)CC1CC1: 4.2, 2.5, -1.9
CC(C)(C#N)CC1CC1 + hydrogen ([H][H]) → CCCCC(C)(C)C#N: -35.9, -28.5, 20.9
CC(C)(C#N)CC1CC1 + chlorine (ClCl) → CC(C)(C#N)CC1(Cl)CC1 + hydrogen chloride (Cl): -28.2, -26.9, 19.7
CC(C)(C#N)CC1CC1 + chlorine (ClCl) → CC(C)(C#N)C(Cl)C1CC1 + hydrogen chloride (Cl): -29.5, -28.6, 21.0
CC(C)(C#N)CC=O + chlorine (ClCl) → CC(C)(C#N)C(Cl)C=O + hydrogen chloride (Cl): -26.6, -26.3, 19.3
CC(C)(C#N)CC=O + water (O) → CC(C)(C#N)CC(O)O: -7.8, 3.8, -2.8
CC(C)(C#N)CC=O + hydrogen peroxide (OO) → CC(C)(C#N)CC(=O)O + water (O): -88.7, -87.4, 64.1
CC(C)(C#N)CC=O + methane (C) → ethane (CC) + CC(C#N)CC=O: 3.6, 2.2, -1.6
CC(C)(C#N)CC=O + hydrogen cyanide (C#N) → CC(C)(C#N)CC(O)C#N: -13.1, -2.2, 1.6
CC(C)(C#N)CC=O + chlorine (ClCl) → CC(C#N)(CCl)CC=O + hydrogen chloride (Cl): -27.1, -26.6, 19.5
CC(C)(C#N)CC=O + hydroxylamine (NO) → CC(C)(C#N)CC=NO + water (O): -14.4, -13.4, 9.8
CC(C)(C#N)CC=O + methylamine (CN) → CN=CCC(C)(C)C#N + water (O): -6.6, -5.7, 4.2
CC(C)(C#N)CCN + methane (C) → CCC(C)(C)C#N + methylamine (CN): 4.1, 2.3, -1.7
CC(C)(C#N)CCN + water (O) → CC(C)(CCN)C(N)=O: -16.5, -3.7, 2.7
CC(C)(C#N)CCN + chlorine (ClCl) → CC(C)(C#N)CC(N)Cl + hydrogen chloride (Cl): -35.1, -33.9, 24.8
CC(C)(C#N)CCN + methane (C) → acetonitrile (CC#N) + CC(C)CCN: 4.0, 2.7, -1.9
CC(C)(C#N)CCN + chlorine (ClCl) → CC(C)(C#N)C(Cl)CN + hydrogen chloride (Cl): -30.1, -29.0, 21.2